Electron affinities of radicals, calculated (gas phase, 298.15 K, machine-learned potential, ±0.6 kcal/mol)

radical                          anion                             electron affinity (kcal/mol)
[O]C(=O)Cc1cccnc1O               O=C([O-])Cc1cccnc1O               98.2
O=C(O)[CH]c1cccnc1O              O=C(O)[CH-]c1cccnc1O              63.7
[O]c1ncccc1CC(=O)O               O=C(O)Cc1cccnc1[O-]               84.4
[CH2]S(=O)(=O)C1CCC(=O)C(C#N)C1  [CH2-]S(=O)(=O)C1CCC(=O)C(C#N)C1  67.9
CS(=O)(=O)[C]1CCC(=O)C(C#N)C1    CS(=O)(=O)[C-]1CCC(=O)C(C#N)C1    61.3
CS(=O)(=O)C1C[CH]C(=O)C(C#N)C1   CS(=O)(=O)C1C[CH-]C(=O)C(C#N)C1   60.7
CS(=O)(=O)C1CCC(=O)[C](C#N)C1    CS(=O)(=O)C1CCC(=O)[C-](C#N)C1    71.6